# Enthalpies of homolysis, calculated (isolated molecules, 298.15 K, ±0.02 eV)

## C#CCNC(=O)C(N)CN

bond: radicals formed; enthalpy of homolysis (eV)
C-C: C#CCNC(=O)[CH]N + [CH2]N; 3.093
C-H: C#C[CH]NC(=O)C(N)CN + [H] (hydrogen atom); 3.533
C-C: C#CCN[C]=O + N[CH]CN; 3.644
C-N: C#CCNC(=O)[CH]CN + [NH2] (amino radical); 3.701
C-H: C#CCNC(=O)[C](N)CN + [H] (hydrogen atom); 3.735
C-N: C#C[CH2] + [NH]C(=O)C(N)CN; 3.739
C-N: C#CCNC(=O)C([CH2])N + [NH2] (amino radical); 3.859
C-H: C#CCNC(=O)C(N)[CH]N + [H] (hydrogen atom); 4.081
C-N: C#CC[NH] + NCC(N)[C]=O; 4.310
N-H: C#CCNC(=O)C(N)C[NH] + [H] (hydrogen atom); 4.382
N-H: C#CCNC(=O)C([NH])CN + [H] (hydrogen atom); 4.407
N-H: C#CC[N]C(=O)C(N)CN + [H] (hydrogen atom); 4.864
C-C: [C]#C + [CH2]NC(=O)C(N)CN; 5.000
C-H: [C]#CCNC(=O)C(N)CN + [H] (hydrogen atom); 5.791

## C#CCNC(=O)C(N)CO

C-C: C#CCNC(=O)[CH]N + [CH2]O; 3.273
C-H: C#C[CH]NC(=O)C(N)CO + [H] (hydrogen atom); 3.544
C-H: C#CCNC(=O)[C](N)CO + [H] (hydrogen atom); 3.671
C-N: C#CCNC(=O)[CH]CO + [NH2] (amino radical); 3.673
C-C: C#CCN[C]=O + N[CH]CO; 3.690
C-N: C#C[CH2] + [NH]C(=O)C(N)CO; 3.709
C-H: C#CCNC(=O)C(N)[CH]O + [H] (hydrogen atom); 4.048
C-O: C#CCNC(=O)C([CH2])N + [OH] (hydroxyl radical); 4.224
C-N: C#CC[NH] + NC([C]=O)CO; 4.317
N-H: C#CCNC(=O)C([NH])CO + [H] (hydrogen atom); 4.392
O-H: C#CCNC(=O)C(N)C[O] + [H] (hydrogen atom); 4.652
N-H: C#CC[N]C(=O)C(N)CO + [H] (hydrogen atom); 4.812
C-C: [C]#C + [CH2]NC(=O)C(N)CO; 5.004
C-H: [C]#CCNC(=O)C(N)CO + [H] (hydrogen atom); 5.792

## C#CCNC(=O)C(N)Cc1ccccc1

C-C: C#CCNC(=O)[CH]N + [CH2]c1ccccc1 (benzyl radical); 2.836
C-H: C#C[CH]NC(=O)C(N)Cc1ccccc1 + [H] (hydrogen atom); 3.541
C-C: C#CCN[C]=O + N[CH]Cc1ccccc1; 3.653
C-N: C#CCNC(=O)[CH]Cc1ccccc1 + [NH2] (amino radical); 3.680
C-H: C#CCNC(=O)[C](N)Cc1ccccc1 + [H] (hydrogen atom); 3.710
C-N: C#C[CH2] + [NH]C(=O)C(N)Cc1ccccc1; 3.725
C-H: C#CCNC(=O)C(N)[CH]c1ccccc1 + [H] (hydrogen atom); 3.956
C-N: C#CC[NH] + NC([C]=O)Cc1ccccc1; 4.290
N-H: C#CCNC(=O)C([NH])Cc1ccccc1 + [H] (hydrogen atom); 4.382
C-C: C#CCNC(=O)C([CH2])N + [c]1ccccc1 (phenyl radical); 4.553
N-H: C#CC[N]C(=O)C(N)Cc1ccccc1 + [H] (hydrogen atom); 4.792
C-H: C#CCNC(=O)C(N)Cc1c[c]ccc1 + [H] (hydrogen atom); 4.878
C-H: C#CCNC(=O)C(N)Cc1cc[c]cc1 + [H] (hydrogen atom); 4.893
C-H: C#CCNC(=O)C(N)Cc1[c]cccc1 + [H] (hydrogen atom); 4.906
C-C: [C]#C + [CH2]NC(=O)C(N)Cc1ccccc1; 5.011
C-H: [C]#CCNC(=O)C(N)Cc1ccccc1 + [H] (hydrogen atom); 5.794

## C#CCNC(=O)C(N)F

C-H: C#C[CH]NC(=O)C(N)F + [H] (hydrogen atom); 3.575
C-N: C#C[CH2] + [NH]C(=O)C(N)F; 3.647
C-C: C#CCN[C]=O + N[CH]F; 3.730
C-H: C#CCNC(=O)[C](N)F + [H] (hydrogen atom); 3.836
C-N: C#CCNC(=O)[CH]F + [NH2] (amino radical); 3.836
C-N: C#CC[NH] + NC(F)[C]=O; 4.279
N-H: C#CCNC(=O)C([NH])F + [H] (hydrogen atom); 4.424
C-F: C#CCNC(=O)[CH]N + [F] (fluorine atom); 4.432
N-H: C#CC[N]C(=O)C(N)F + [H] (hydrogen atom); 4.748
C-C: [C]#C + [CH2]NC(=O)C(N)F; 5.028
C-H: [C]#CCNC(=O)C(N)F + [H] (hydrogen atom); 5.802

## C#CCNC(=O)C(N)O

C-N: C#CCNC(=O)[CH]O + [NH2] (amino radical); 3.467
C-H: C#C[CH]NC(=O)C(N)O + [H] (hydrogen atom); 3.561
C-H: C#CCNC(=O)[C](N)O + [H] (hydrogen atom); 3.661
C-N: C#C[CH2] + [NH]C(=O)C(N)O; 3.740
C-C: C#CCN[C]=O + N[CH]O; 3.799
C-O: C#CCNC(=O)[CH]N + [OH] (hydroxyl radical); 3.799
N-H: C#CCNC(=O)C([NH])O + [H] (hydrogen atom); 4.456
C-N: C#CC[NH] + NC(O)[C]=O; 4.462
O-H: C#CCNC(=O)C(N)[O] + [H] (hydrogen atom); 4.689
N-H: C#CC[N]C(=O)C(N)O + [H] (hydrogen atom); 4.857
C-C: [C]#C + [CH2]NC(=O)C(N)O; 5.013
C-H: [C]#CCNC(=O)C(N)O + [H] (hydrogen atom); 5.790

## C#CCNC(=O)C(N)SC

C-S: C#CCNC(=O)[CH]N + C[S]; 2.579
C-S: C#CCNC(=O)C(N)[S] + [CH3] (methyl radical); 3.310
C-N: C#CCNC(=O)[CH]SC + [NH2] (amino radical); 3.340
C-H: C#CCNC(=O)[C](N)SC + [H] (hydrogen atom); 3.460
C-C: C#CCN[C]=O + CS[CH]N; 3.471
C-H: C#C[CH]NC(=O)C(N)SC + [H] (hydrogen atom); 3.594
C-N: C#C[CH2] + CSC(N)C([NH])=O; 3.610
C-H: C#CCNC(=O)C(N)S[CH2] + [H] (hydrogen atom); 4.167
C-N: C#CC[NH] + CSC(N)[C]=O; 4.304
N-H: C#CCNC(=O)C([NH])SC + [H] (hydrogen atom); 4.423
N-H: C#CC[N]C(=O)C(N)SC + [H] (hydrogen atom); 4.724
C-C: [C]#C + [CH2]NC(=O)C(N)SC; 5.058
C-H: [C]#CCNC(=O)C(N)SC + [H] (hydrogen atom); 5.785

## C#CCNC(=O)C(N)[N+](=O)[O-]

C-N: C#CCNC(=O)[CH]N + O=[N+][O-]; 2.053
C-C: C#CCN[C]=O + N[CH][N+](=O)[O-]; 3.101
C-H: C#CCNC(=O)[C](N)[N+](=O)[O-] + [H] (hydrogen atom); 3.296
C-H: C#C[CH]NC(=O)C(N)[N+](=O)[O-] + [H] (hydrogen atom); 3.634
C-N: C#C[CH2] + [NH]C(=O)C(N)[N+](=O)[O-]; 3.711
C-N: C#CCNC(=O)[CH][N+](=O)[O-] + [NH2] (amino radical); 3.799
C-N: C#CC[NH] + NC([C]=O)[N+](=O)[O-]; 4.412
N-H: C#CCNC(=O)C([NH])[N+](=O)[O-] + [H] (hydrogen atom); 4.548
N-H: C#CC[N]C(=O)C(N)[N+](=O)[O-] + [H] (hydrogen atom); 4.773
C-C: [C]#C + [CH2]NC(=O)C(N)[N+](=O)[O-]; 5.034
C-H: [C]#CCNC(=O)C(N)[N+](=O)[O-] + [H] (hydrogen atom); 5.809

## C#CCNC(=O)C(N)c1ccccc1

C-C: C#CCN[C]=O + N[CH]c1ccccc1; 3.065
C-N: C#CCNC(=O)[CH]c1ccccc1 + [NH2] (amino radical); 3.275
C-H: C#CCNC(=O)[C](N)c1ccccc1 + [H] (hydrogen atom); 3.307
C-H: C#C[CH]NC(=O)C(N)c1ccccc1 + [H] (hydrogen atom); 3.574
C-N: C#C[CH2] + [NH]C(=O)C(N)c1ccccc1; 3.642
C-C: C#CCNC(=O)[CH]N + [c]1ccccc1 (phenyl radical); 3.801
C-N: C#CC[NH] + NC([C]=O)c1ccccc1; 4.295
N-H: C#CCNC(=O)C([NH])c1ccccc1 + [H] (hydrogen atom); 4.375
N-H: C#CC[N]C(=O)C(N)c1ccccc1 + [H] (hydrogen atom); 4.789
C-H: C#CCNC(=O)C(N)c1[c]cccc1 + [H] (hydrogen atom); 4.888
C-H: C#CCNC(=O)C(N)c1c[c]ccc1 + [H] (hydrogen atom); 4.889
C-H: C#CCNC(=O)C(N)c1cc[c]cc1 + [H] (hydrogen atom); 4.895
C-C: [C]#C + [CH2]NC(=O)C(N)c1ccccc1; 5.014
C-H: [C]#CCNC(=O)C(N)c1ccccc1 + [H] (hydrogen atom); 5.775